**Conformers (computed, gas phase, atoms numbered as in the SMILES, hydrogens last, ±0.4 kJ/mol)**

**CP(C)N1CS[C@]2(NC(=O)[C@]3(C)CCCN3)C[C@H](Br)C[C@H]12**

conformer	shape	energy above the lowest (kJ/mol)
1	C1-P2-N4-C5 65°; S6-C7-N8-C9 178°; C7-N8-C9-O10 1°; N8-C9-C11-C12 -110°; hydrogen bond N8-H···N16 2.11 Å	0.0
2	C1-P2-N4-C5 65°; S6-C7-N8-C9 -61°; C7-N8-C9-O10 -12°; N8-C9-C11-C12 -117°; hydrogen bond N8-H···N16 2.09 Å	13.9
3	C1-P2-N4-C5 -35°; S6-C7-N8-C9 -161°; C7-N8-C9-O10 1°; N8-C9-C11-C12 -108°; hydrogen bond N8-H···N16 2.05 Å	25.8
4	C1-P2-N4-C5 -32°; S6-C7-N8-C9 173°; C7-N8-C9-O10 7°; N8-C9-C11-C12 -79°	27.2
5	C1-P2-N4-C5 44°; S6-C7-N8-C9 180°; C7-N8-C9-O10 3°; N8-C9-C11-C12 -83°	30.6

**CP(C)N1CS[C@]2(NC(=O)[C@]3(C)CCCN3)C[C@@H](Br)C[C@H]12**

conformer	shape	energy above the lowest (kJ/mol)
1	C1-P2-N4-C5 -41°; S6-C7-N8-C9 173°; C7-N8-C9-O10 -1°; N8-C9-C11-C12 -113°; hydrogen bond N8-H···N16 2.09 Å	0.0
2	C1-P2-N4-C5 168°; S6-C7-N8-C9 173°; C7-N8-C9-O10 0°; N8-C9-C11-C12 -112°; hydrogen bond N8-H···N16 2.09 Å	11.0
3	C1-P2-N4-C5 -41°; S6-C7-N8-C9 -68°; C7-N8-C9-O10 -2°; N8-C9-C11-C12 -108°; hydrogen bond N8-H···N16 2.07 Å	11.8
4	C1-P2-N4-C5 -167°; S6-C7-N8-C9 -63°; C7-N8-C9-O10 -12°; N8-C9-C11-C12 -115°	17.7
5	C1-P2-N4-C5 -58°; S6-C7-N8-C9 -61°; C7-N8-C9-O10 -15°; N8-C9-C11-C12 48°; hydrogen bond N16-H···O10 2.08 Å	18.2

**CP(C)N1CS[C@]2(NC(=O)[C@]3(C)CCCN3)C[C@@H](Br)C[C@@H]12**

conformer	shape	energy above the lowest (kJ/mol)
1	C1-P2-N4-C5 -62°; S6-C7-N8-C9 -75°; C7-N8-C9-O10 -7°; N8-C9-C11-C12 -122°; hydrogen bond N8-H···N16 2.10 Å	0.0
2	C1-P2-N4-C5 -162°; S6-C7-N8-C9 -75°; C7-N8-C9-O10 -7°; N8-C9-C11-C12 -122°	3.8
3	C1-P2-N4-C5 96°; S6-C7-N8-C9 -75°; C7-N8-C9-O10 -10°; N8-C9-C11-C12 -136°; hydrogen bond N8-H···N16 2.09 Å	4.8
4	C1-P2-N4-C5 -157°; S6-C7-N8-C9 -75°; C7-N8-C9-O10 -11°; N8-C9-C11-C12 -134°; hydrogen bond N8-H···N16 2.10 Å	10.2
5	C1-P2-N4-C5 -61°; S6-C7-N8-C9 -70°; C7-N8-C9-O10 -13°; N8-C9-C11-C12 62°	15.0

**CP(C)N1CS[C@H]2CC[C@H](NC(=O)Nc3ccccn3)C[C@@H]2C1**

conformer	shape	energy above the lowest (kJ/mol)
1	C1-P2-N4-C5 41°; C9-C10-N11-C12 163°; C10-N11-C12-O13 0°; N11-C12-N14-C15 1°; C12-N14-C15-C16 179°; hydrogen bond N11-H···N20 1.93 Å	0.0
2	C1-P2-N4-C5 104°; C9-C10-N11-C12 -62°; C10-N11-C12-O13 -2°; N11-C12-N14-C15 -3°; C12-N14-C15-C16 -177°; hydrogen bond N11-H···N20 1.91 Å	1.3
3	C1-P2-N4-C5 41°; C9-C10-N11-C12 -63°; C10-N11-C12-O13 2°; N11-C12-N14-C15 3°; C12-N14-C15-C16 177°; hydrogen bond N11-H···N20 1.91 Å	6.2
4	C1-P2-N4-C5 -49°; C9-C10-N11-C12 161°; C10-N11-C12-O13 1°; N11-C12-N14-C15 3°; C12-N14-C15-C16 176°; hydrogen bond N11-H···N20 1.93 Å	8.7
5	C1-P2-N4-C5 -154°; C9-C10-N11-C12 78°; C10-N11-C12-O13 12°; N11-C12-N14-C15 -177°; C12-N14-C15-C16 -5°	9.9

**CP(C)N1CS[C@H]2CC[C@@H](NC(=O)Nc3ccccn3)C[C@H]2C1**

conformer	shape	energy above the lowest (kJ/mol)
1	C1-P2-N4-C5 -53°; C9-C10-N11-C12 -163°; C10-N11-C12-O13 12°; N11-C12-N14-C15 179°; C12-N14-C15-C16 0°	0.0
2	C1-P2-N4-C5 -53°; C9-C10-N11-C12 -163°; C10-N11-C12-O13 5°; N11-C12-N14-C15 5°; C12-N14-C15-C16 177°; hydrogen bond N11-H···N20 1.92 Å	5.8
3	C1-P2-N4-C5 -127°; C9-C10-N11-C12 -161°; C10-N11-C12-O13 6°; N11-C12-N14-C15 6°; C12-N14-C15-C16 177°; hydrogen bond N11-H···N20 1.92 Å	6.8
4	C1-P2-N4-C5 -53°; C9-C10-N11-C12 -74°; C10-N11-C12-O13 -9°; N11-C12-N14-C15 2°; C12-N14-C15-C16 32°	11.0
5	C1-P2-N4-C5 -158°; C9-C10-N11-C12 -78°; C10-N11-C12-O13 -2°; N11-C12-N14-C15 0°; C12-N14-C15-C16 178°; hydrogen bond N11-H···N20 1.93 Å	13.2

**CP(C)N1CS[C@H]2CC[C@@H](NC(=O)Nc3ccccn3)C[C@@H]2C1**

conformer	shape	energy above the lowest (kJ/mol)
1	C1-P2-N4-C5 -156°; C9-C10-N11-C12 -165°; C10-N11-C12-O13 14°; N11-C12-N14-C15 17°; C12-N14-C15-C16 170°; hydrogen bond N11-H···N20 1.88 Å	0.0
2	C1-P2-N4-C5 -61°; C9-C10-N11-C12 -161°; C10-N11-C12-O13 11°; N11-C12-N14-C15 13°; C12-N14-C15-C16 173°; hydrogen bond N11-H···N20 1.89 Å	4.4
3	C1-P2-N4-C5 -60°; C9-C10-N11-C12 -162°; C10-N11-C12-O13 12°; N11-C12-N14-C15 15°; C12-N14-C15-C16 172°; hydrogen bond N11-H···N20 1.88 Å	4.5
4	C1-P2-N4-C5 60°; C9-C10-N11-C12 -77°; C10-N11-C12-O13 -1°; N11-C12-N14-C15 0°; C12-N14-C15-C16 179°; hydrogen bond N11-H···N20 1.92 Å	9.3